# Conformers (calculated, gas phase, atoms numbered as in the SMILES, hydrogens last, from a machine-learned potential, ±0.004 eV)

## CP(C)C[C@@H](CN)C(=O)O

conformer: shape, relative energy (eV)
1: C1-P2-C4-C5 171°; P2-C4-C5-C6 49°; C4-C5-C6-N7 55°; C5-C6-N7-H22 165°; C4-C5-C8-O9 94°; hydrogen bond O10-H···N7 1.81 Å, 0.000
2: C1-P2-C4-C5 -81°; P2-C4-C5-C6 -64°; C4-C5-C6-N7 77°; C5-C6-N7-H22 -71°; C4-C5-C8-O9 70°; hydrogen bond O10-H···N7 1.72 Å, 0.012
3: C1-P2-C4-C5 180°; P2-C4-C5-C6 74°; C4-C5-C6-N7 -168°; C5-C6-N7-H22 75°; C4-C5-C8-O9 14°; hydrogen bond O10-H···N7 1.78 Å, 0.012
4: C1-P2-C4-C5 156°; P2-C4-C5-C6 63°; C4-C5-C6-N7 -171°; C5-C6-N7-H22 -168°; C4-C5-C8-O9 16°; hydrogen bond O10-H···N7 1.77 Å, 0.054
5: C1-P2-C4-C5 -95°; P2-C4-C5-C6 63°; C4-C5-C6-N7 61°; C5-C6-N7-H22 -76°; C4-C5-C8-O9 88°; hydrogen bond O10-H···N7 1.79 Å, 0.067

## CP(C)C[C@@H](CN)C(C)(C)C

1: C1-P2-C4-C5 80°; P2-C4-C5-C6 74°; C4-C5-C6-N7 64°; C5-C6-N7-H23 83°; C4-C5-C8-C9 -46°, 0.000
2: C1-P2-C4-C5 -175°; P2-C4-C5-C6 136°; C4-C5-C6-N7 -66°; C5-C6-N7-H23 -68°; C4-C5-C8-C9 -73°, 0.001
3: C1-P2-C4-C5 81°; P2-C4-C5-C6 75°; C4-C5-C6-N7 -142°; C5-C6-N7-H23 -175°; C4-C5-C8-C9 -53°, 0.010
4: C1-P2-C4-C5 180°; P2-C4-C5-C6 132°; C4-C5-C6-N7 -72°; C5-C6-N7-H23 -178°; C4-C5-C8-C9 -71°, 0.029
5: C1-P2-C4-C5 -41°; P2-C4-C5-C6 90°; C4-C5-C6-N7 -140°; C5-C6-N7-H23 -72°; C4-C5-C8-C9 -174°, 0.062

## CP(C)C[C@@H](CN)C1CC1

1: C1-P2-C4-C5 -180°; P2-C4-C5-C6 73°; C4-C5-C6-N7 66°; C5-C6-N7-H22 77°; C4-C5-C8-C9 88°, 0.000
2: C1-P2-C4-C5 167°; P2-C4-C5-C6 61°; C4-C5-C6-N7 -76°; C5-C6-N7-H22 77°; C4-C5-C8-C9 153°, 0.009
3: C1-P2-C4-C5 -89°; P2-C4-C5-C6 -58°; C4-C5-C6-N7 -54°; C5-C6-N7-H22 79°; C4-C5-C8-C9 75°, 0.030
4: C1-P2-C4-C5 -74°; P2-C4-C5-C6 167°; C4-C5-C6-N7 -174°; C5-C6-N7-H22 176°; C4-C5-C8-C9 85°, 0.034
5: C1-P2-C4-C5 167°; P2-C4-C5-C6 -69°; C4-C5-C6-N7 -172°; C5-C6-N7-H22 178°; C4-C5-C8-C9 146°, 0.035

## CP(C)C[C@@H](CN)CC(=O)O

1: C1-P2-C4-C5 -179°; P2-C4-C5-C6 78°; C4-C5-C6-N7 -171°; C5-C6-N7-H23 71°; C4-C5-C8-C9 71°, 0.000
2: C1-P2-C4-C5 -83°; P2-C4-C5-C6 161°; C4-C5-C6-N7 168°; C5-C6-N7-H23 59°; C4-C5-C8-C9 -70°; hydrogen bond O11-H···N7 1.87 Å, 0.007
3: C1-P2-C4-C5 166°; P2-C4-C5-C6 62°; C4-C5-C6-N7 63°; C5-C6-N7-H23 163°; C4-C5-C8-C9 -38°; hydrogen bond O11-H···N7 1.76 Å, 0.033
4: C1-P2-C4-C5 69°; P2-C4-C5-C6 51°; C4-C5-C6-N7 54°; C5-C6-N7-H23 163°; C4-C5-C8-C9 56°, 0.044
5: C1-P2-C4-C5 96°; P2-C4-C5-C6 179°; C4-C5-C6-N7 69°; C5-C6-N7-H23 83°; C4-C5-C8-C9 -174°, 0.059

## CP(C)C[C@@H](CN)c1ccc(Cl)cc1

1: C1-P2-C4-C5 -173°; P2-C4-C5-C6 169°; C4-C5-C6-N7 -63°; C5-C6-N7-H26 171°; C4-C5-C8-C9 113°, 0.000
2: C1-P2-C4-C5 76°; P2-C4-C5-C6 70°; C4-C5-C6-N7 -174°; C5-C6-N7-H26 -68°; C4-C5-C8-C9 -59°, 0.008
3: C1-P2-C4-C5 -170°; P2-C4-C5-C6 174°; C4-C5-C6-N7 -61°; C5-C6-N7-H26 -164°; C4-C5-C8-C9 -67°, 0.021
4: C1-P2-C4-C5 171°; P2-C4-C5-C6 52°; C4-C5-C6-N7 48°; C5-C6-N7-H26 161°; C4-C5-C8-C9 -63°, 0.026
5: C1-P2-C4-C5 165°; P2-C4-C5-C6 -71°; C4-C5-C6-N7 -173°; C5-C6-N7-H26 -65°; C4-C5-C8-C9 85°, 0.029

## CP(C)C[C@@H](CN)c1ccc(N)cc1

1: C1-P2-C4-C5 88°; P2-C4-C5-C6 172°; C4-C5-C6-N7 -178°; C5-C6-N7-H26 60°; C4-C5-C8-C9 112°, 0.000
2: C1-P2-C4-C5 75°; P2-C4-C5-C6 68°; C4-C5-C6-N7 -174°; C5-C6-N7-H26 178°; C4-C5-C8-C9 -56°, 0.047
3: C1-P2-C4-C5 84°; P2-C4-C5-C6 163°; C4-C5-C6-N7 63°; C5-C6-N7-H26 75°; C4-C5-C8-C9 129°, 0.067
4: C1-P2-C4-C5 -38°; P2-C4-C5-C6 170°; C4-C5-C6-N7 -176°; C5-C6-N7-H26 60°; C4-C5-C8-C9 125°, 0.081
5: C1-P2-C4-C5 75°; P2-C4-C5-C6 66°; C4-C5-C6-N7 64°; C5-C6-N7-H26 -67°; C4-C5-C8-C9 152°, 0.086